Distorted molecules: computed positions (Å), displacements from the relaxed shape (Å), forces (eV/Å, ±0.009) and work on the way back, half of force times distance (eV); atoms in the order of the SMILES, hydrogens last

N/N=C\C=C/c1ccc([N+](=O)[O-])cc1:

N1: at (1.068, 4.000, 1.930); moved by (0.065, -0.091, 0.025); force (-4.160, 9.922, 5.754); work (0.515)
N2: at (1.602, 2.887, 1.869); moved by (-0.036, 0.016, 0.037); force (3.660, -1.655, 2.237); work (0.038)
C3: at (1.220, 2.235, 0.932); moved by (-0.026, 0.172, 0.021); force (2.499, -11.189, -4.377); work (1.041)
C4: at (0.303, 2.312, -0.155); moved by (0.054, -0.050, -0.047); force (-0.452, 3.541, 2.158); work (0.151)
C5: at (-0.416, 1.360, -0.758); moved by (0.015, -0.104, 0.089); force (-0.846, 11.297, -4.849); work (0.810)
C6: at (-0.397, 0.113, -0.634); moved by (0.030, 0.107, 0.059); force (1.377, -14.254, 1.604); work (0.695)
C7: at (-0.152, -0.592, 0.564); moved by (0.127, 0.032, 0.015); force (-1.075, -1.760, 0.830); work (0.090)
C8: at (-0.225, -2.044, 0.665); moved by (0.054, -0.037, 0.015); force (-0.521, 4.794, -3.213); work (0.127)
C9: at (-0.525, -2.720, -0.489); moved by (-0.091, 0.038, 0.016); force (1.520, -3.289, 2.571); work (0.111)
N10: at (-0.430, -4.158, -0.434); moved by (0.002, 0.064, -0.029); force (-0.980, -4.262, 0.870); work (0.150)
O11: at (-0.294, -4.705, 0.707); moved by (0.000, 0.008, 0.002); force (-0.059, 1.276, -2.288); work (-0.003)
O12: at (-0.579, -4.864, -1.488); moved by (-0.012, -0.004, -0.049); force (0.502, 2.039, 2.164); work (0.060)
C13: at (-0.633, -2.215, -1.697); moved by (-0.029, -0.043, 0.053); force (-0.160, 0.151, -4.502); work (0.120)
C14: at (-0.476, -0.880, -1.676); moved by (0.133, -0.091, 0.155); force (-2.982, 6.192, -5.715); work (0.923)
H15: at (1.336, 4.486, 2.924); moved by (0.140, -0.019, 0.123); force (-1.056, -1.205, -3.267); work (0.263)
H16: at (-0.004, 4.092, 1.842); moved by (-0.011, 0.036, 0.112); force (2.099, -0.371, -0.011); work (0.019)
H17: at (1.931, 1.187, 0.885); moved by (0.162, 0.071, 0.009); force (-2.160, 2.324, -0.063); work (0.093)
H18: at (0.117, 3.404, -0.263); moved by (0.003, -0.006, 0.083); force (-0.313, -0.798, -1.204); work (0.048)
H19: at (-0.892, 1.796, -1.740); moved by (0.144, -0.045, -0.076); force (0.459, -0.997, 1.866); work (0.015)
H20: at (-0.215, -0.019, 1.456); moved by (-0.027, 0.009, 0.011); force (0.498, 0.179, 0.861); work (0.001)
H21: at (-0.200, -2.557, 1.519); moved by (-0.030, -0.052, -0.081); force (0.403, -1.567, 3.270); work (0.098)
H22: at (-0.767, -2.855, -2.682); moved by (-0.036, -0.060, -0.061); force (0.237, 1.555, 2.475); work (0.126)
H23: at (-0.845, -0.268, -2.767); moved by (-0.101, 0.046, 0.027); force (1.510, -1.923, 2.829); work (0.082)

Sum of the work: 5.573 eV. Energy above the relaxed shape: 5.502 eV

C/N=C(/Cc1cccs1)C(C)C:

C1: at (-1.107, 2.688, 1.641); moved by (-0.031, -0.009, 0.008); force (1.719, 1.287, 0.097); work (0.032)
N2: at (-1.275, 2.016, 0.385); moved by (0.027, 0.033, 0.002); force (-0.352, -2.258, -1.027); work (0.043)
C3: at (-1.008, 0.738, 0.273); moved by (0.003, -0.005, -0.037); force (0.213, 1.687, 1.185); work (0.026)
C4: at (-1.257, 0.090, -1.062); moved by (-0.006, 0.001, -0.027); force (1.340, -0.696, 0.077); work (0.005)
C5: at (0.048, -0.314, -1.786); moved by (0.023, -0.051, -0.045); force (-1.879, 3.573, 1.511); work (0.147)
C6: at (0.473, -1.507, -2.121); moved by (-0.006, -0.009, -0.005); force (1.875, -1.943, -0.906); work (-0.005)
C7: at (1.795, -1.451, -2.724); moved by (0.038, 0.007, 0.016); force (-0.455, -0.851, -0.544); work (0.016)
C8: at (2.240, -0.161, -2.856); moved by (-0.009, 0.028, -0.028); force (1.617, -1.095, -0.417); work (0.017)
S9: at (1.204, 0.953, -2.169); moved by (0.039, -0.005, -0.010); force (-1.313, 0.207, 0.396); work (0.028)
C10: at (-0.402, -0.086, 1.425); moved by (0.024, -0.001, -0.016); force (-1.336, -0.098, 0.182); work (0.017)
C11: at (-0.928, -1.528, 1.433); moved by (-0.002, -0.002, -0.012); force (0.004, -0.376, 0.312); work (0.002)
C12: at (1.102, -0.058, 1.400); moved by (-0.005, -0.006, -0.016); force (0.497, -0.565, 1.245); work (0.010)
H13: at (-1.184, 3.796, 1.446); moved by (0.008, 0.036, 0.000); force (-0.032, -1.176, 0.371); work (0.021)
H14: at (-1.818, 2.399, 2.400); moved by (-0.005, -0.006, 0.017); force (-0.396, -0.115, 0.089); work (-0.002)
H15: at (-0.084, 2.495, 2.058); moved by (-0.003, -0.032, 0.009); force (-0.745, 0.281, -0.146); work (0.004)
H16: at (-1.807, 0.802, -1.624); moved by (0.027, 0.008, 0.001); force (-0.474, 0.567, -0.709); work (0.004)
H17: at (-1.854, -0.813, -0.946); moved by (-0.021, 0.013, -0.025); force (-0.040, -0.019, 0.025); work (0.000)
H18: at (-0.086, -2.410, -1.930); moved by (0.002, -0.008, 0.019); force (0.047, -0.084, -0.087); work (0.000)
H19: at (2.282, -2.359, -3.124); moved by (0.002, -0.032, -0.017); force (-0.130, 0.861, 0.331); work (0.017)
H20: at (3.202, 0.166, -3.275); moved by (0.018, 0.033, -0.020); force (-0.651, -0.265, 0.224); work (0.012)
H21: at (-0.754, 0.362, 2.378); moved by (0.000, -0.018, 0.005); force (0.210, -0.093, -0.574); work (0.001)
H22: at (-0.541, -2.125, 0.609); moved by (0.005, -0.047, 0.023); force (-0.030, 0.183, -0.260); work (0.007)
H23: at (-0.566, -2.060, 2.329); moved by (0.010, -0.025, -0.015); force (-0.292, 0.348, -0.147); work (0.005)
H24: at (-2.030, -1.572, 1.405); moved by (-0.016, 0.004, -0.027); force (0.464, 0.030, 0.092); work (0.005)
H25: at (1.486, 0.937, 1.413); moved by (-0.002, -0.031, 0.007); force (0.219, 0.841, -0.091); work (0.014)
H26: at (1.482, -0.541, 0.524); moved by (-0.007, 0.020, -0.008); force (0.295, -0.396, -0.465); work (0.003)
H27: at (1.522, -0.550, 2.314); moved by (0.020, 0.008, 0.016); force (-0.374, 0.167, -0.763); work (0.009)

Sum of the work: 0.438 eV. Energy above the relaxed shape: 0.436 eV

NC[C@@H]1CC[C@@H](Cl)C1=O:

N1: at (-1.052, 1.333, -1.105); moved by (0.015, -0.118, 0.019); force (-2.752, 4.067, -2.384); work (0.283)
C2: at (0.375, 1.673, -0.743); moved by (0.084, -0.018, -0.114); force (-3.326, -1.011, 1.904); work (0.239)
C3: at (0.755, 0.594, 0.202); moved by (-0.031, 0.114, 0.052); force (1.924, -4.490, -1.570); work (0.327)
C4: at (0.792, -0.843, -0.658); moved by (-0.058, -0.018, 0.006); force (1.881, 2.073, -0.166); work (0.074)
C5: at (-0.318, -1.643, -0.043); moved by (-0.023, 0.066, 0.098); force (-0.664, -6.391, -9.202); work (0.654)
C6: at (-0.423, -1.432, 1.259); moved by (0.011, -0.104, -0.060); force (-1.986, 3.698, 8.998); work (0.473)
Cl7: at (0.887, -2.114, 2.372); moved by (-0.002, -0.065, 0.073); force (-0.424, 0.238, -0.813); work (0.037)
C8: at (-0.240, 0.178, 1.327); moved by (-0.067, 0.005, 0.031); force (4.294, -3.650, -4.477); work (0.222)
O9: at (-0.739, 0.967, 1.964); moved by (-0.025, -0.017, -0.040); force (-3.834, 4.056, 4.602); work (0.079)
H10: at (-1.376, 2.102, -1.958); moved by (-0.093, 0.017, -0.078); force (1.255, -2.840, 2.729); work (0.189)
H11: at (-1.780, 1.711, -0.365); moved by (-0.045, 0.064, 0.023); force (2.345, -0.973, -1.349); work (0.099)
H12: at (0.992, 1.804, -1.571); moved by (0.046, -0.038, -0.086); force (0.910, -0.298, -1.459); work (-0.089)
H13: at (0.370, 2.544, -0.193); moved by (0.007, -0.032, -0.201); force (0.185, 2.380, 1.003); work (0.138)
H14: at (1.803, 0.681, 0.550); moved by (0.048, -0.041, -0.040); force (-0.740, 0.310, 0.378); work (0.032)
H15: at (0.745, -0.573, -1.738); moved by (0.011, 0.058, -0.010); force (-0.708, -0.509, 0.773); work (0.023)
H16: at (1.802, -1.306, -0.579); moved by (-0.005, 0.016, -0.070); force (-0.791, 0.138, 0.454); work (0.013)
H17: at (-0.226, -2.891, -0.230); moved by (-0.102, -0.117, 0.049); force (0.125, 3.075, 0.214); work (0.181)
H18: at (-1.281, -1.473, -0.649); moved by (-0.058, -0.043, -0.006); force (1.140, 0.256, 1.304); work (0.042)
H19: at (-1.386, -1.637, 1.821); moved by (-0.017, -0.052, 0.017); force (1.168, -0.129, -0.939); work (0.015)

Sum of the work: 3.030 eV. Energy above the relaxed shape: 3.103 eV

COC[C@@H]1NC(=O)[C@H]1C1CC1:

C1: at (-1.801, 2.934, -2.338); moved by (-0.004, 0.072, -0.074); force (-0.590, -2.472, -0.852); work (0.056)
O2: at (-1.545, 2.195, -1.220); moved by (-0.019, 0.054, -0.137); force (1.662, -3.165, 2.160); work (0.249)
C3: at (-0.638, 1.077, -1.581); moved by (0.018, 0.019, -0.261); force (-3.238, 1.772, 9.267); work (1.222)
C4: at (-0.500, 0.316, 0.052); moved by (-0.108, -0.067, 0.055); force (8.710, 4.319, -7.185); work (0.813)
N5: at (0.323, 1.089, 0.958); moved by (-0.057, -0.102, 0.019); force (-6.605, 8.457, 1.202); work (0.232)
C6: at (1.404, 0.554, 0.950); moved by (-0.028, 0.226, -0.080); force (9.311, -11.560, 1.772); work (1.508)
O7: at (2.467, 0.371, 1.658); moved by (0.012, 0.027, -0.008); force (-3.199, 2.542, -2.471); work (-0.025)
C8: at (0.662, -0.651, 0.018); moved by (-0.110, -0.007, -0.012); force (-0.664, 0.161, 4.644); work (-0.008)
C9: at (0.394, -2.034, 0.550); moved by (-0.066, -0.013, 0.013); force (4.375, 4.217, 0.951); work (0.166)
C10: at (1.538, -2.714, 1.416); moved by (0.080, 0.032, 0.023); force (-7.202, -3.431, -2.302); work (0.369)
C11: at (0.188, -2.185, 1.923); moved by (0.010, 0.053, -0.075); force (-0.334, -2.004, 3.310); work (0.179)
H12: at (-2.409, 3.731, -2.006); moved by (0.054, 0.052, -0.006); force (-1.000, 0.801, -0.465); work (0.005)
H13: at (-2.231, 2.095, -3.001); moved by (0.052, -0.132, 0.009); force (0.176, 2.392, -0.390); work (0.155)
H14: at (-0.822, 3.242, -2.544); moved by (0.057, -0.029, 0.151); force (1.087, 1.259, -2.032); work (0.141)
H15: at (-1.064, 0.373, -2.118); moved by (0.045, 0.026, -0.096); force (-2.362, -3.089, -2.977); work (-0.050)
H16: at (0.273, 1.343, -1.880); moved by (-0.015, -0.072, -0.130); force (3.624, 1.430, -1.142); work (0.004)
H17: at (-1.308, 0.026, 0.400); moved by (0.012, 0.023, -0.027); force (-7.692, -2.453, 3.042); work (0.115)
H18: at (0.365, 2.065, 1.277); moved by (0.171, -0.014, -0.099); force (-1.579, -0.057, 0.049); work (0.137)
H19: at (1.239, -0.737, -0.759); moved by (-0.086, -0.055, 0.152); force (2.454, -0.184, -5.201); work (0.496)
H20: at (0.030, -2.547, -0.207); moved by (0.142, 0.084, -0.056); force (-2.233, -3.076, -2.635); work (0.214)
H21: at (1.622, -3.758, 1.157); moved by (0.057, 0.052, -0.092); force (-0.034, -0.104, 0.291); work (0.017)
H22: at (2.356, -2.233, 1.511); moved by (-0.005, -0.021, -0.136); force (5.191, 3.577, 1.088); work (0.125)
H23: at (-0.613, -2.872, 2.223); moved by (-0.030, 0.084, -0.040); force (0.694, 0.031, 0.238); work (0.014)
H24: at (0.394, -1.417, 2.652); moved by (0.143, -0.031, -0.005); force (-0.551, 0.633, -0.362); work (0.048)

Sum of the work: 6.181 eV. Energy above the relaxed shape: 6.203 eV

CC(=O)C[C@@H](CO)OP(=O)(O)O:

C1: at (-2.267, -1.159, -1.403); moved by (0.000, 0.000, 0.000); force (-0.043, 0.080, 0.062); work (0.000)
C2: at (-1.520, -0.550, -0.258); moved by (0.000, 0.000, 0.000); force (0.381, -0.303, -0.063); work (0.000)
O3: at (-1.991, 0.377, 0.382); moved by (0.000, 0.000, 0.000); force (0.176, 0.601, 0.750); work (0.000)
C4: at (-0.196, -1.172, 0.138); moved by (0.000, 0.000, 0.000); force (-0.061, 0.019, -0.058); work (0.000)
C5: at (1.037, -0.303, -0.135); moved by (0.000, 0.000, 0.000); force (-0.010, 0.039, -0.010); work (0.000)
C6: at (1.250, -0.010, -1.604); moved by (0.000, 0.000, 0.000); force (0.041, 0.007, 0.018); work (0.000)
O7: at (0.154, 0.692, -2.156); moved by (0.000, 0.000, 0.000); force (-0.054, -0.023, -0.001); work (0.000)
O8: at (0.938, 0.985, 0.488); moved by (0.000, 0.000, 0.000); force (-0.472, -0.019, 0.022); work (0.000)
P9: at (0.895, 1.088, 2.082); moved by (0.000, 0.000, 0.000); force (4.052, -0.336, 0.393); work (0.000)
O10: at (1.497, -0.072, 2.731); moved by (0.000, 0.000, 0.000); force (0.273, -0.492, -0.372); work (0.000)
O11: at (-0.404, 1.545, 2.595); moved by (0.183, 0.109, 0.204); force (-7.951, -1.347, -3.232); work (1.131)
O12: at (1.607, 2.460, 2.387); moved by (0.000, 0.000, 0.000); force (1.499, 0.308, -0.163); work (0.000)
H13: at (-3.166, -0.587, -1.611); moved by (0.000, 0.000, 0.000); force (-0.010, -0.001, -0.015); work (0.000)
H14: at (-2.533, -2.185, -1.142); moved by (0.000, 0.000, 0.000); force (0.006, 0.012, 0.018); work (0.000)
H15: at (-1.625, -1.191, -2.281); moved by (0.000, 0.000, 0.000); force (0.009, 0.017, 0.021); work (0.000)
H16: at (-0.228, -1.380, 1.208); moved by (0.000, 0.000, 0.000); force (0.006, 0.006, 0.044); work (0.000)
H17: at (-0.055, -2.119, -0.383); moved by (0.000, 0.000, 0.000); force (-0.017, 0.004, -0.005); work (0.000)
H18: at (1.905, -0.824, 0.272); moved by (0.000, 0.000, 0.000); force (-0.016, 0.008, 0.026); work (0.000)
H19: at (2.179, 0.551, -1.723); moved by (0.000, 0.000, 0.000); force (-0.014, -0.007, 0.009); work (0.000)
H20: at (1.338, -0.944, -2.157); moved by (0.000, 0.000, 0.000); force (-0.003, -0.009, -0.003); work (0.000)
H21: at (0.081, 1.522, -1.678); moved by (0.000, 0.000, 0.000); force (0.017, 0.035, 0.006); work (0.000)
H22: at (-1.199, 1.076, 1.706); moved by (0.000, 0.000, 0.000); force (2.076, 1.282, 2.681); work (0.000)
H23: at (2.487, 2.309, 2.740); moved by (0.000, 0.000, 0.000); force (0.114, 0.120, -0.128); work (0.000)

Sum of the work: 1.131 eV. Energy above the relaxed shape: 1.449 eV